Reaction enthalpies from bond strengths (computed, isolated molecules, 298.15 K, bond dissociation enthalpies in kJ/mol, from a machine-learned potential, ±2 kJ/mol)

COc1nc(Cc2ccccc2)c[nH]1 + hydrogen sulfide (S) → Sc1nc(Cc2ccccc2)c[nH]1 + methanol (CO): ΔH 22.1 kJ/mol
  broken: C-O in COc1nc(Cc2ccccc2)c[nH]1 458.8, S-H in hydrogen sulfide (S) 380.5
  formed: C-S in Sc1nc(Cc2ccccc2)c[nH]1 379.1, O-H in methanol (CO) 438.1

COc1nc(O)c[nH]1 + water (O) → methanol (CO) + Oc1c[nH]c(O)n1: ΔH 19.2 kJ/mol
  broken: C-O in COc1nc(O)c[nH]1 203.6, O-H in water (O) 496.4
  formed: C-O in methanol (CO) 384.1, O-H in Oc1c[nH]c(O)n1 296.7

COc1nc(S)c[nH]1 + water (O) → methanol (CO) + Oc1nc(S)c[nH]1: ΔH 19.8 kJ/mol
  broken: C-O in COc1nc(S)c[nH]1 222.6, O-H in water (O) 496.4
  formed: C-O in methanol (CO) 384.1, O-H in Oc1nc(S)c[nH]1 315.1

COc1ncc[nH]1 + hydrogen fluoride (F) → fluoromethane (CF) + Oc1ncc[nH]1: ΔH 15.3 kJ/mol
  broken: C-O in COc1ncc[nH]1 233.7, F-H in hydrogen fluoride (F) 570.3
  formed: C-F in fluoromethane (CF) 461.5, O-H in Oc1ncc[nH]1 327.2